Conformers (calculated, isolated molecules, atoms numbered as in the SMILES, hydrogens last, ±0.4 kJ/mol)

NNc1nccc(S[C@@H]2CCC[C@H]3CNC[C@H]32)n1

conformer: shape | ΔE (kJ/mol)
1: H19-N1-N2-C3 71°; N1-N2-C3-N4 167°; C6-C7-S8-C9 175°; C7-S8-C9-C10 -135°; S8 on C9 equatorial; C14 on C13 axial; C16 on C17 equatorial | 0.0
2: H19-N1-N2-C3 80°; N1-N2-C3-N4 -14°; C6-C7-S8-C9 178°; C7-S8-C9-C10 -79°; S8 on C9 equatorial; C14 on C13 axial; C16 on C17 equatorial | 0.9
3: H19-N1-N2-C3 83°; N1-N2-C3-N4 164°; C6-C7-S8-C9 179°; C7-S8-C9-C10 -157°; S8 on C9 axial; C14 on C13 equatorial; C16 on C17 axial | 5.3
4: H19-N1-N2-C3 31°; N1-N2-C3-N4 15°; C6-C7-S8-C9 176°; C7-S8-C9-C10 -76°; S8 on C9 axial; C14 on C13 equatorial; C16 on C17 axial | 5.5
5: H19-N1-N2-C3 35°; N1-N2-C3-N4 -165°; C6-C7-S8-C9 176°; C7-S8-C9-C10 -77°; S8 on C9 axial; C14 on C13 equatorial; C16 on C17 axial | 6.9

Nc1nnc(Cc2cnnc3cnccc23)[nH]1

1: H18-N1-C2-N3 -127°; N4-C5-C6-C7 121°; C5-C6-C7-C8 115° | 0.0
2: H18-N1-C2-N3 4°; N4-C5-C6-C7 123°; C5-C6-C7-C8 116° | 0.3
3: H18-N1-C2-N3 4°; N4-C5-C6-C7 -125°; C5-C6-C7-C8 93° | 7.9